Isomers, calculated (gas phase, 298.15 K)

C8H7F4N3O3S (±3 kJ/mol)

isomer	ΔH relative to the lowest isomer listed (kJ/mol)
CC(=O)c1nc(S(=O)(=O)CF)nc(N)c1C(F)(F)F	93
NS(=O)(=O)CNC(=O)c1ncc(C(F)(F)F)cc1F	0

C11H9F3O (±1 kJ/mol)

isomer	ΔH relative to the lowest isomer listed (kJ/mol)
C/C(C=O)=C/c1ccc(C(F)(F)F)cc1	15
C/C(C=O)=C\c1ccc(C(F)(F)F)cc1	0

C13H14F6N2OS (±1.4 kJ/mol)

isomer	ΔH relative to the lowest isomer listed (kJ/mol)
C[C@@H](C(=O)c1c[nH]c(C(F)(F)F)n1)[C@@H]1CCC[C@@H]1SC(F)(F)F	7
C[C@@H](C(=O)c1c[nH]c(C(F)(F)F)n1)[C@@H]1CCC[C@H]1SC(F)(F)F	5
C[C@@H](C(=O)c1c[nH]c(C(F)(F)F)n1)[C@H]1CCC[C@H]1SC(F)(F)F	3
C[C@@H](C(=O)c1c[nH]c(C(F)(F)F)n1)[C@H]1CCC[C@@H]1SC(F)(F)F	0